Deprotonation enthalpies (computed, isolated molecules, 298.15 K, from a machine-learned potential, ±2 kJ/mol):

**O=Cc1ccc(C(=O)O)[nH]1**

ion formed: atom; deprotonation enthalpy (kJ/mol)
O=Cc1ccc(C(=O)O)[n-]1: N; 1379
O=Cc1ccc(C(=O)[O-])[nH]1: O; 1383

**N#CC(Cl)NC(=O)c1ccccc1**

N#CC(Cl)[N-]C(=O)c1ccccc1: N; 1372
N#C[C-](Cl)NC(=O)c1ccccc1: C; 1460

**C#CCC1CCC(c2ccc(C(F)(F)F)cc2)C1**

[C-]#CCC1CCC(c2ccc(C(F)(F)F)cc2)C1: C; 1544

**O=C(O)c1cc(Br)no1**

O=C([O-])c1cc(Br)no1: O; 1362

**CCOC1C(CO)NCNC1CCc1ccnnn1**

CCOC1C(C[O-])NCNC1CCc1ccnnn1: O; 1509
CCOC1C(CO)[N-]CNC1CCc1ccnnn1: N; 1527
CCOC1C(CCc2ccnnn2)[N-]CNC1CO: N; 1544

**C=CC(CC(C=C)C(C)(C)C)C(=O)O**

C=CC(CC(C=C)C(C)(C)C)C(=O)[O-]: O; 1420
C=C[C-](CC(C=C)C(C)(C)C)C(=O)O: C; 1466

**NCN1CCC(CO)CC1=O**

NCN1CCC(C[O-])CC1=O: O; 1510
NCN1CCC(CO)[CH-]C1=O: C; 1528
[NH-]CN1CCC(CO)CC1=O: N; 1598

**CC(=O)C1CCN(N(C)C)C1**

[CH2-]C(=O)C1CCN(N(C)C)C1: C; 1515
CC(=O)[C-]1CCN(N(C)C)C1: C; 1527

**OC(CCc1ccccc1)Cc1ccccc1**

[O-]C(CCc1ccccc1)Cc1ccccc1: O; 1523

**CC(=O)COC(C)=O**

CC(=O)[CH-]OC(C)=O: C; 1496
[CH2-]C(=O)COC(C)=O: C; 1511
[CH2-]C(=O)OCC(C)=O: C; 1516